## Conformers (calculated, gas phase, atoms numbered as in the SMILES, hydrogens last, ±0.1 kcal/mol)

### CC(=O)O[C@@H](N)C(=O)OCC(N)=O

conformer: shape | energy above the lowest (kcal/mol)
- 1: C1-C2-O4-C5 179°; C2-O4-C5-N6 -176°; O4-C5-N6-H18 56°; O4-C5-C7-O8 147°; C5-C7-O9-C10 -173°; hydrogen bond N12-H···O3 2.02 Å | 0.00
- 2: C1-C2-O4-C5 178°; C2-O4-C5-N6 178°; O4-C5-N6-H18 78°; O4-C5-C7-O8 -42°; C5-C7-O9-C10 177°; hydrogen bond N12-H···O3 2.06 Å | 0.01
- 3: C1-C2-O4-C5 177°; C2-O4-C5-N6 180°; O4-C5-N6-H18 57°; O4-C5-C7-O8 -36°; C5-C7-O9-C10 177° | 1.03
- 4: C1-C2-O4-C5 -177°; C2-O4-C5-N6 -70°; O4-C5-N6-H18 -59°; O4-C5-C7-O8 36°; C5-C7-O9-C10 -179° | 1.07
- 5: C1-C2-O4-C5 -179°; C2-O4-C5-N6 180°; O4-C5-N6-H18 57°; O4-C5-C7-O8 145°; C5-C7-O9-C10 180° | 2.73

### OCC/C=C\OC(F)(F)F

- 1: H11-O1-C2-C3 54°; O1-C2-C3-C4 -65°; C2-C3-C4-C5 110°; C4-C5-O6-C7 169°; C5-O6-C7-F8 -59° | 0.00
- 2: H11-O1-C2-C3 -177°; O1-C2-C3-C4 63°; C2-C3-C4-C5 119°; C4-C5-O6-C7 176°; C5-O6-C7-F8 60° | 0.06
- 3: H11-O1-C2-C3 -70°; O1-C2-C3-C4 -60°; C2-C3-C4-C5 -126°; C4-C5-O6-C7 179°; C5-O6-C7-F8 -179° | 0.44
- 4: H11-O1-C2-C3 67°; O1-C2-C3-C4 175°; C2-C3-C4-C5 111°; C4-C5-O6-C7 172°; C5-O6-C7-F8 61° | 0.58
- 5: H11-O1-C2-C3 176°; O1-C2-C3-C4 -65°; C2-C3-C4-C5 112°; C4-C5-O6-C7 -160°; C5-O6-C7-F8 -61° | 1.21

17
OCC/C=C\OC(F)(F)F conformer 1, 0.00 kcal/mol
O 0.957 0.889 -2.123
C 1.986 0.280 -1.367
C 1.440 -0.557 -0.216
C 0.740 0.303 0.788
C -0.569 0.327 1.009
O -1.415 -0.508 0.292
C -2.682 -0.574 0.742
F -2.746 -1.007 2.002
F -3.346 -1.411 -0.028
F -3.292 0.613 0.709
H 0.398 1.382 -1.517
H 2.531 -0.356 -2.062
H 2.683 1.032 -0.983
H 0.759 -1.308 -0.613
H 2.274 -1.073 0.266
H 1.330 0.997 1.372
H -1.050 0.972 1.729

17
OCC/C=C\OC(F)(F)F conformer 2, 0.06 kcal/mol
O 2.772 0.501 -1.398
C 1.730 -0.463 -1.476
C 1.178 -0.656 -0.076
C 0.571 0.601 0.459
C -0.699 0.747 0.807
O -1.580 -0.328 0.693
C -2.825 -0.113 1.147
F -3.437 0.882 0.500
F -3.521 -1.219 0.970
F -2.846 0.201 2.444
H 3.098 0.672 -2.282
H 0.935 -0.120 -2.143
H 2.113 -1.415 -1.853
H 2.000 -0.970 0.570
H 0.440 -1.456 -0.092
H 1.203 1.473 0.552
H -1.131 1.663 1.178

17
OCC/C=C\OC(F)(F)F conformer 3, 0.44 kcal/mol
O 0.144 -2.446 2.117
C -0.310 -1.100 2.097
C -0.829 -0.681 0.728
C 0.225 -0.788 -0.325
C 0.592 0.190 -1.142
O -0.032 1.432 -1.067
C 0.419 2.364 -1.923
F -0.261 3.474 -1.714
F 0.259 2.001 -3.198
F 1.718 2.622 -1.755
H -0.620 -3.019 2.030
H 0.552 -0.495 2.370
H -1.085 -0.942 2.851
H -1.675 -1.324 0.465
H -1.209 0.339 0.785
H 0.750 -1.727 -0.427
H 1.363 0.100 -1.891

17
OCC/C=C\OC(F)(F)F conformer 4, 0.58 kcal/mol
O -2.746 -1.600 1.306
C -1.354 -1.338 1.299
C -1.039 0.100 0.901
C 0.424 0.386 1.012
C 1.246 0.594 -0.007
O 0.759 0.564 -1.310
C 1.628 0.944 -2.264
F 2.707 0.160 -2.307
F 2.063 2.192 -2.083
F 1.011 0.876 -3.427
H -3.063 -1.556 0.403
H -0.826 -2.030 0.637
H -1.011 -1.527 2.315
H -1.378 0.278 -0.120
H -1.600 0.766 1.558
H 0.874 0.404 1.996
H 2.303 0.787 0.091

### N[C@@H]1COCC[C@@H]1OCc1ccc2ccccc2c1

- 1: H20-N1-C2-C3 162°; C6-C7-O8-C9 159°; C7-O8-C9-C10 -67°; O8-C9-C10-C11 -50°; N1 on C2 axial; O8 on C7 equatorial | 0.00
- 2: H20-N1-C2-C3 161°; C6-C7-O8-C9 164°; C7-O8-C9-C10 -66°; O8-C9-C10-C11 121°; N1 on C2 axial; O8 on C7 equatorial | 0.89
- 3: H20-N1-C2-C3 42°; C6-C7-O8-C9 173°; C7-O8-C9-C10 -167°; O8-C9-C10-C11 62°; N1 on C2 axial; O8 on C7 equatorial | 0.93
- 4: H20-N1-C2-C3 50°; C6-C7-O8-C9 74°; C7-O8-C9-C10 -84°; O8-C9-C10-C11 -43°; N1 on C2 axial; O8 on C7 equatorial | 1.10
- 5: H20-N1-C2-C3 159°; C6-C7-O8-C9 166°; C7-O8-C9-C10 -176°; O8-C9-C10-C11 -116°; N1 on C2 axial; O8 on C7 equatorial | 1.72

### CC(=O)C/C(=C\C(=O)O)C1CC1

- 1: C1-C2-C4-C5 -159°; C2-C4-C5-C6 73°; C5-C6-C7-O8 -4°; C6-C7-O9-H19 179°; C4-C5-C10-C11 155° | 0.00
- 2: C1-C2-C4-C5 156°; C2-C4-C5-C6 -80°; C5-C6-C7-O8 8°; C6-C7-O9-H19 -179°; C4-C5-C10-C11 159° | 0.69
- 3: C1-C2-C4-C5 70°; C2-C4-C5-C6 -106°; C5-C6-C7-O8 10°; C6-C7-O9-H19 -180°; C4-C5-C10-C11 -94° | 1.01
- 4: C1-C2-C4-C5 -167°; C2-C4-C5-C6 77°; C5-C6-C7-O8 178°; C6-C7-O9-H19 -179°; C4-C5-C10-C11 82° | 2.73